Reaction energies (computed, gas phase, 298.15 K, ±3 kJ/mol):

| reaction | reaction enthalpy (kJ/mol) | ΔG (kJ/mol) | log10 K |
| --- | --- | --- | --- |
| ClC1NC2CSOC2N1 + hydrogen chloride (Cl) ⇌ C1NC2CSOC2N1 + chlorine (ClCl) | 150.7 | 149.4 | -26.2 |
| ClC12NCNC1CSO2 + hydrogen chloride (Cl) ⇌ C1NC2CSOC2N1 + chlorine (ClCl) | 130.2 | 128.7 | -22.5 |